One bond to hydrogen stretched or pressed: calculated positions (Å) and forces (eV/Å, ±0.009); atoms in the order of the SMILES, hydrogens last

| molecule | bond | relaxed length (Å) | length (Å) | force on H, away from its neighbour (eV/Å) | energy above the relaxed shape (eV) |
| --- | --- | --- | --- | --- | --- |
| C[Si](C)(C)C/C(=N/O)c1ccc(N)cc1 | C3–H20 | 1.091 | 1.200 | -2.642 | 0.159 |

# C[Si](C)(C)C/C(=N/O)c1ccc(N)cc1

| atom | x (Å) | y (Å) | z (Å) | Fx (eV/Å) | Fy (eV/Å) | Fz (eV/Å) |
| --- | --- | --- | --- | --- | --- | --- |
| C1 | 3.043 | -0.259 | -2.549 | -0.020 | -0.002 | 0.014 |
| Si2 | 1.818 | 0.195 | -1.211 | -0.036 | 0.037 | 0.035 |
| C3 | 1.880 | -1.087 | 0.146 | -1.466 | 0.564 | 1.780 |
| C4 | 2.206 | 1.883 | -0.520 | -0.006 | 0.000 | 0.028 |
| C5 | 0.104 | 0.258 | -2.011 | -0.012 | 0.009 | 0.016 |
| C6 | -0.927 | 0.898 | -1.134 | -0.005 | 0.017 | -0.013 |
| N7 | -1.317 | 2.067 | -1.497 | 0.011 | -0.019 | 0.016 |
| O8 | -2.257 | 2.626 | -0.605 | -0.003 | -0.001 | -0.006 |
| C9 | -1.353 | 0.182 | 0.091 | -0.005 | -0.022 | 0.001 |
| C10 | -1.686 | -1.172 | 0.029 | -0.006 | 0.016 | 0.038 |
| C11 | -2.019 | -1.885 | 1.172 | 0.007 | 0.015 | -0.042 |
| C12 | -2.007 | -1.263 | 2.420 | 0.006 | 0.013 | 0.020 |
| N13 | -2.271 | -1.990 | 3.580 | -0.004 | -0.006 | 0.006 |
| C14 | -1.660 | 0.089 | 2.491 | -0.004 | -0.001 | 0.025 |
| C15 | -1.351 | 0.800 | 1.344 | -0.002 | 0.029 | -0.030 |
| H16 | 2.800 | -1.224 | -2.994 | 0.004 | -0.009 | -0.004 |
| H17 | 3.051 | 0.485 | -3.347 | -0.002 | -0.001 | 0.010 |
| H18 | 4.054 | -0.325 | -2.144 | 0.009 | -0.001 | -0.003 |
| H19 | 1.595 | -2.072 | -0.227 | -0.061 | 0.009 | 0.074 |
| H20 | 1.140 | -0.812 | 1.050 | 1.634 | -0.618 | -1.982 |
| H21 | 2.892 | -1.163 | 0.547 | -0.045 | 0.016 | 0.080 |
| H22 | 1.518 | 2.140 | 0.288 | 0.014 | -0.010 | -0.015 |
| H23 | 3.221 | 1.919 | -0.120 | -0.006 | 0.000 | 0.001 |
| H24 | 2.115 | 2.653 | -1.287 | 0.001 | 0.010 | -0.015 |
| H25 | -0.196 | -0.760 | -2.272 | -0.003 | -0.011 | -0.004 |
| H26 | 0.175 | 0.830 | -2.938 | 0.006 | 0.004 | -0.006 |
| H27 | -2.485 | 3.440 | -1.058 | 0.002 | 0.003 | 0.000 |
| H28 | -1.694 | -1.682 | -0.924 | 0.000 | -0.003 | -0.014 |
| H29 | -2.280 | -2.932 | 1.098 | -0.004 | -0.016 | 0.001 |
| H30 | -2.844 | -2.805 | 3.440 | 0.000 | -0.001 | 0.002 |
| H31 | -2.598 | -1.436 | 4.354 | 0.001 | 0.001 | -0.002 |
| H32 | -1.637 | 0.584 | 3.454 | 0.000 | -0.009 | -0.013 |
| H33 | -1.098 | 1.848 | 1.418 | -0.002 | -0.013 | 0.003 |